Calculated conformers (gas phase, atoms numbered as in the SMILES, hydrogens last, machine-learned potential, ±0.4 kJ/mol)

**c1ccc(N[C@@]23CCCN[C@@H]2CCN3)cc1**

{"conformer": "1", "shape": "C3-C4-N5-C6 -144°; C4-N5-C6-C7 50°; N5 on C6 equatorial; N14 on C6 axial; C12 on C11 equatorial", "relative_energy_kj_per_mol": 0.00}
{"conformer": "2", "shape": "C3-C4-N5-C6 -142°; C4-N5-C6-C7 44°; N5 on C6 axial; N14 on C6 equatorial; C12 on C11 axial", "relative_energy_kj_per_mol": 1.23}
{"conformer": "3", "shape": "C3-C4-N5-C6 -141°; C4-N5-C6-C7 49°; N5 on C6 equatorial; N14 on C6 axial; C12 on C11 equatorial", "relative_energy_kj_per_mol": 7.05}
{"conformer": "4", "shape": "C3-C4-N5-C6 -89°; C4-N5-C6-C7 64°; N5 on C6 axial; N14 on C6 equatorial; C12 on C11 axial", "relative_energy_kj_per_mol": 13.27}

**c1ccc(N[C@@]23CCCN[C@H]2CCN3)cc1**

{"conformer": "1", "shape": "C3-C4-N5-C6 -161°; C4-N5-C6-C7 55°; N5 on C6 axial; N14 on C6 equatorial; C12 on C11 equatorial; hydrogen bond N5-H···N10 2.22 Å", "relative_energy_kj_per_mol": 0.00}
{"conformer": "2", "shape": "C3-C4-N5-C6 -33°; C4-N5-C6-C7 97°; N5 on C6 axial; N14 on C6 equatorial; C12 on C11 equatorial", "relative_energy_kj_per_mol": 3.83}
{"conformer": "3", "shape": "C3-C4-N5-C6 14°; C4-N5-C6-C7 56°", "relative_energy_kj_per_mol": 27.94}
{"conformer": "4", "shape": "C3-C4-N5-C6 -29°; C4-N5-C6-C7 89°", "relative_energy_kj_per_mol": 28.13}

**c1ccc(N[C@@H]2C[C@@H]3CCCC[C@@H]32)cc1**

{"conformer": "1", "shape": "C3-C4-N5-C6 164°; C4-N5-C6-C7 -174°", "relative_energy_kj_per_mol": 0.00}
{"conformer": "2", "shape": "C3-C4-N5-C6 -162°; C4-N5-C6-C7 -85°", "relative_energy_kj_per_mol": 4.79}
{"conformer": "3", "shape": "C3-C4-N5-C6 -164°; C4-N5-C6-C7 170°", "relative_energy_kj_per_mol": 9.05}
{"conformer": "4", "shape": "C3-C4-N5-C6 -166°; C4-N5-C6-C7 -83°", "relative_energy_kj_per_mol": 10.45}
{"conformer": "5", "shape": "C3-C4-N5-C6 163°; C4-N5-C6-C7 -171°", "relative_energy_kj_per_mol": 13.68}

**c1ccc(N[C@@H]2C[C@H]3CCCC[C@@H]32)cc1**

{"conformer": "1", "shape": "C3-C4-N5-C6 -16°; C4-N5-C6-C7 -177°; C7 on C8 equatorial; C6 on C13 equatorial", "relative_energy_kj_per_mol": 0.00}
{"conformer": "2", "shape": "C3-C4-N5-C6 -164°; C4-N5-C6-C7 -87°; C7 on C8 equatorial; C6 on C13 equatorial", "relative_energy_kj_per_mol": 1.20}

**c1ccc(N[C@@H]2C[C@@H]3CCCC[C@H]3CO2)nc1**

{"conformer": "1", "shape": "C3-C4-N5-C6 16°; C4-N5-C6-C7 -174°; N5 on C6 equatorial; C9 on C8 equatorial; C12 on C13 equatorial; C7 on C8 equatorial; C14 on C13 equatorial", "relative_energy_kj_per_mol": 0.00}
{"conformer": "2", "shape": "C3-C4-N5-C6 -158°; C4-N5-C6-C7 -166°; N5 on C6 equatorial; C9 on C8 equatorial; C12 on C13 equatorial; C7 on C8 equatorial; C14 on C13 equatorial", "relative_energy_kj_per_mol": 1.98}
{"conformer": "3", "shape": "C3-C4-N5-C6 -165°; C4-N5-C6-C7 -90°; N5 on C6 equatorial; C9 on C8 equatorial; C12 on C13 equatorial; C7 on C8 equatorial; C14 on C13 equatorial", "relative_energy_kj_per_mol": 7.16}
{"conformer": "4", "shape": "C3-C4-N5-C6 32°; C4-N5-C6-C7 50°; N5 on C6 equatorial; C9 on C8 equatorial; C12 on C13 equatorial; C7 on C8 equatorial; C14 on C13 equatorial", "relative_energy_kj_per_mol": 13.19}

**c1ccc(N[C@@H]2C[C@H]3CCCC[C@@H]3CO2)nc1**

{"conformer": "1", "shape": "C3-C4-N5-C6 -21°; C4-N5-C6-C7 -160°; N5 on C6 axial; C9 on C8 equatorial; C12 on C13 equatorial; C7 on C8 equatorial; C14 on C13 equatorial", "relative_energy_kj_per_mol": 0.00}
{"conformer": "2", "shape": "C3-C4-N5-C6 -164°; C4-N5-C6-C7 -83°; N5 on C6 axial; C9 on C8 equatorial; C12 on C13 equatorial; C7 on C8 equatorial; C14 on C13 equatorial", "relative_energy_kj_per_mol": 12.15}
{"conformer": "3", "shape": "C3-C4-N5-C6 20°; C4-N5-C6-C7 -87°; N5 on C6 axial; C9 on C8 equatorial; C12 on C13 equatorial; C7 on C8 equatorial; C14 on C13 equatorial", "relative_energy_kj_per_mol": 16.49}
{"conformer": "4", "shape": "C3-C4-N5-C6 169°; C4-N5-C6-C7 -74°; N5 on C6 axial; C9 on C8 equatorial; C12 on C13 equatorial; C7 on C8 equatorial; C14 on C13 equatorial", "relative_energy_kj_per_mol": 18.08}